# Bond lengths and angles of CC(=O)OCOC(=O)c1cccc([N+](=O)[O-])c1, computed (isolated molecules, atoms numbered as in the SMILES, hydrogens last)

bond	length (Å)
C1-C2	1.496
C2=O3	1.199
C2-O4	1.365
O4-C5	1.407
C5-O6	1.416
O6-C7	1.352
C7=O8	1.202
C7-C9	1.487
C9:C10	1.394
C10:C11	1.388
C11:C12	1.390
C12:C13	1.386
C13-N14	1.471
N14=O15	1.221
N14-O16	1.222
C13:C17	1.385
C17:C9	1.392

angle	value (degrees)
C1-C2-O3	126.5
C1-C2-O4	110.3
O3-C2-O4	123.2
C2-O4-C5	115.3
O4-C5-O6	110.2
C5-O6-C7	115.5
O6-C7-O8	124.1
O6-C7-C9	111.7
O8-C7-C9	124.2
C7-C9-C10	117.8
C7-C9-C17	121.7
C10-C9-C17	120.5
C9-C10-C11	120.2
C10-C11-C12	120.1